Computed reaction enthalpies from bond strengths (isolated molecules, 298.15 K, bond dissociation enthalpies in kJ/mol, ±3 kJ/mol):

O=CC(C=Cc1ccc(Cl)cc1)CC(=O)O + ClCl (chlorine) → O=C(O)CCl + O=CC(Cl)C=Cc1ccc(Cl)cc1; broken C-C in O=CC(C=Cc1ccc(Cl)cc1)CC(=O)O 260.1, Cl-Cl in ClCl (chlorine) 242.0; formed C-Cl in O=C(O)CCl 317.5, C-Cl in O=CC(Cl)C=Cc1ccc(Cl)cc1 242.3; ΔH 502.1 - 559.8 = -57.7 kJ/mol